Bonds broken and formed (calculated, isolated molecules, 298.15 K, bond dissociation enthalpies in kJ/mol, machine-learned potential, ±2 kJ/mol)

COC(=O)c1ccc(CN)o1 + F -> NCF + COC(=O)c1ccco1
Broken: C-C in COC(=O)c1ccc(CN)o1 439.4, F-H in F 570.3
Formed: C-F in NCF 475.2, C-H in COC(=O)c1ccco1 501.1
ΔH = 1009.7 - 976.3 = 33.4 kJ/mol